# Calculated electron affinities of radicals (isolated molecules, 298.15 K, from a machine-learned potential, ±1.8 kJ/mol)

radical,anion,electron affinity (kJ/mol)
[CH2]C(=O)OBC,[CH2-]C(=O)OBC,207
CB[O],CB[O-],235
CB[CH]C(N)=O,CB[CH-]C(N)=O,256
CB[CH]C(C)=O,CB[CH-]C(C)=O,272
CB[CH]C(=O)O,CB[CH-]C(=O)O,290
CBCC([O])=O,CBCC(=O)[O-],329